Deprotonation enthalpies, calculated (isolated molecules, 298.15 K, ±0.5 kcal/mol):

**CC(=O)NC(O)C(O)CF**

ion formed: atom | deprotonation enthalpy (kcal/mol)
CC(=O)[N-]C(O)C(O)CF: N | 342.7
CC(=O)NC([O-])C(O)CF: O | 348.4
CC(=O)NC(O)C([O-])CF: O | 353.0
[CH2-]C(=O)NC(O)C(O)CF: C | 357.0

**CC(=O)OC(O)C(C)O**

[CH2-]C(=O)OC(O)C(C)O: C | 358.1

**CC(=O)OCC(O)C(O)C#N**

CC(=O)OCC([O-])C(O)C#N: O | 343.8
CC(=O)OCC(O)C([O-])C#N: O | 344.4
[CH2-]C(=O)OCC(O)C(O)C#N: C | 349.1
CC(=O)OCC(O)[C-](O)C#N: C | 361.5

**CC(=O)OCC(O)CO**

[CH2-]C(=O)OCC(O)CO: C | 357.6
CC(=O)OCC([O-])CO: O | 359.1
CC(=O)OCC(O)C[O-]: O | 361.4